**Geometry and vibrations, computed (isolated molecules, Å, at the energy minimum)**

**CC(=O)C[C@H](C=O)N=O, C5H7NO3**

16
C5H7NO3
C 0.33 -0.36 -0.00
O 0.60 -1.97 2.33
C -0.47 -0.13 1.25
H -0.12 0.30 -2.76
C 0.76 0.73 -2.28
H 1.33 -0.70 0.29
C 0.48 0.91 -0.82
O -2.25 0.12 -0.13
C -0.30 -1.18 2.33
N -1.95 0.02 1.03
H 1.59 0.04 -2.43
H -1.05 -1.15 3.13
H -0.21 0.83 1.70
H -0.11 -1.15 -0.61
H 0.99 1.69 -2.73
O 0.38 2.00 -0.30

Vibrational wavenumbers, cm⁻¹: 45, 56, 95, 137, 153, 176, 220, 314, 372, 407, 468, 557, 602, 689, 796, 837, 865, 925, 965, 1023, 1065, 1147, 1180, 1198, 1269, 1290, 1387, 1406, 1413, 1452, 1474, 1486, 1600, 1775, 1785, 2976, 3004, 3044, 3060, 3108, 3116, 3168
Zero-point energy: 3.230 eV
Entropy at 298.15 K (vibrations below 60 cm^-1 counted as 60): 412.6 J/(mol K)
Rotational constants (GHz): 2.454, 1.136, 0.931

**NC(=O)c1cnc(Br)cn1, C5H4BrN3O**

14
C5H4BrN3O
N -0.03 1.51 -1.64
H -0.11 -1.79 1.84
C 0.74 1.11 -0.62
H -2.50 -0.71 -1.14
C 1.26 -0.36 1.33
C 0.36 0.06 0.20
N 0.78 -1.38 2.07
C -1.56 -0.20 -0.98
N -0.79 -0.60 0.03
H 1.68 1.62 -0.46
O 2.31 0.21 1.53
H 1.32 -1.71 2.85
Br -2.29 1.38 -3.21
C -1.16 0.86 -1.80

Vibrational wavenumbers, cm⁻¹: 70, 71, 154, 254, 257, 289, 299, 417, 445, 484, 510, 624, 630, 654, 731, 810, 826, 932, 978, 1039, 1097, 1125, 1189, 1196, 1298, 1327, 1410, 1489, 1564, 1600, 1613, 1769, 3206, 3222, 3602, 3747
Zero-point energy: 2.537 eV
Entropy at 298.15 K (vibrations below 60 cm^-1 counted as 60): 398.6 J/(mol K)
Rotational constants (GHz): 3.970, 0.392, 0.357

**CC(C)CC(=O)c1cccc(-c2ccccc2)c1, C17H18O**

36
C17H18O
H -1.59 2.19 -3.72
H 0.20 -2.73 3.11
C 2.78 -4.37 0.47
H -1.27 0.86 -1.72
H -2.03 5.07 -1.38
H 4.56 -1.75 -0.72
H -0.48 4.39 -0.87
H -1.80 3.94 -3.62
H 0.31 -0.25 -0.36
H -0.27 3.21 -3.15
C -1.56 4.21 -0.91
C 3.82 -3.68 -0.13
C -1.89 1.30 0.26
C -1.35 3.07 -3.13
C -1.86 2.94 -1.70
C -1.34 -1.24 2.98
C -0.22 -1.93 2.52
H 4.69 -4.22 -0.50
C 1.67 -3.69 0.94
C -1.23 1.72 -1.04
H 2.82 -5.45 0.57
H -2.94 2.79 -1.72
H -0.16 1.90 -0.86
H 2.59 -0.53 0.13
O -2.90 1.84 0.66
C -0.15 -0.51 0.58
H -2.74 0.35 2.57
H -1.94 4.13 0.11
C -1.27 0.18 1.03
H 0.85 -4.23 1.39
C 3.75 -2.30 -0.26
C 2.64 -1.61 0.21
H -1.79 -1.53 3.91
C 1.58 -2.30 0.82
C -1.87 -0.20 2.24
C 0.39 -1.57 1.31

Vibrational wavenumbers, cm⁻¹: 25, 41, 56, 56, 93, 115, 131, 163, 206, 229, 259, 265, 294, 298, 354, 364, 402, 412, 423, 432, 471, 517, 540, 620, 623, 632, 671, 709, 712, 752, 770, 822, 848, 854, 860, 895, 925, 933, 940, 956, 972, 983, 990, 1006, 1010, 1014, 1018, 1026, 1045, 1072, 1101, 1112, 1125, 1157, 1173, 1184, 1202, 1208, 1228, 1260, 1293, 1309, 1325, 1340, 1344, 1359, 1372, 1405, 1406, 1422, 1444, 1457, 1486, 1495, 1501, 1512, 1516, 1521, 1540, 1620, 1633, 1648, 1655, 1741, 3013, 3024, 3026, 3048, 3061, 3095, 3102, 3111, 3132, 3177, 3179, 3183, 3190, 3196, 3198, 3198, 3209, 3214
Zero-point energy: 8.261 eV
Entropy at 298.15 K (vibrations below 60 cm^-1 counted as 60): 543.2 J/(mol K)
Rotational constants (GHz): 0.699, 0.207, 0.167

**N[C@H]1[C@H](CO)C[C@H]1C(F)F, C6H11F2NO**

21
C6H11F2NO
H 1.45 0.27 0.43
C 0.29 1.24 1.94
H 0.25 -0.14 -3.17
H 0.95 2.10 2.06
N -0.13 -1.85 0.64
H -0.86 2.07 -0.47
H -0.84 -2.54 0.43
F -0.31 -1.92 -2.48
H -0.75 1.60 2.07
H -1.51 -0.31 0.76
O 0.63 0.31 2.95
C -0.56 -0.52 0.26
H -1.68 0.06 -1.61
F 1.46 -0.85 -1.77
H 0.71 -2.11 0.15
C 0.18 -0.68 -2.22
C -0.67 0.01 -1.20
H 0.35 -0.56 2.65
H 0.68 1.82 -1.31
C 0.43 0.62 0.58
C -0.08 1.35 -0.69

Vibrational wavenumbers, cm⁻¹: 77, 86, 116, 150, 180, 241, 272, 326, 357, 373, 450, 476, 482, 546, 667, 769, 784, 820, 904, 940, 967, 1009, 1018, 1049, 1068, 1092, 1128, 1154, 1175, 1187, 1206, 1210, 1263, 1277, 1283, 1302, 1347, 1367, 1390, 1408, 1421, 1447, 1458, 1495, 1528, 1666, 2982, 3043, 3068, 3075, 3084, 3087, 3094, 3128, 3515, 3600, 3763
Zero-point energy: 4.796 eV
Entropy at 298.15 K (vibrations below 60 cm^-1 counted as 60): 412.2 J/(mol K)
Rotational constants (GHz): 2.465, 0.833, 0.749

**N[C@H]1[C@H](CO)C[C@@H]1C(F)F, C6H11F2NO**

21
C6H11F2NO
H -0.06 1.07 1.74
F 2.40 1.76 1.22
N 1.03 -1.44 1.05
C -0.98 -0.48 -0.17
H -0.75 1.42 -1.24
H -2.36 -1.28 -1.63
C 0.23 1.06 0.69
C 1.30 2.09 0.48
H 1.10 -0.34 -0.70
H 1.02 3.11 0.74
C -1.01 1.06 -0.24
O -1.01 -2.70 -1.10
H -1.55 -0.82 0.69
C 0.50 -0.39 0.21
F 1.70 2.11 -0.83
H -1.90 1.57 0.11
H -0.73 -0.98 -2.23
H -0.20 -2.72 -0.58
C -1.30 -1.33 -1.37
H 2.01 -1.30 1.25
H 0.54 -1.47 1.93

Vibrational wavenumbers, cm⁻¹: 58, 72, 102, 149, 176, 251, 272, 325, 348, 368, 463, 478, 497, 554, 612, 704, 811, 834, 905, 921, 972, 1023, 1053, 1060, 1080, 1100, 1122, 1141, 1186, 1187, 1192, 1228, 1245, 1266, 1284, 1306, 1350, 1368, 1393, 1406, 1426, 1447, 1460, 1504, 1527, 1661, 2991, 3040, 3059, 3072, 3078, 3084, 3094, 3142, 3504, 3593, 3762
Zero-point energy: 4.793 eV
Entropy at 298.15 K (vibrations below 60 cm^-1 counted as 60): 417.9 J/(mol K)
Rotational constants (GHz): 2.380, 0.771, 0.679

**N[C@H]1[C@@H](CO)C[C@H]1C(F)F, C6H11F2NO**

21
C6H11F2NO
C -0.02 -1.17 -0.57
N 1.31 0.96 -0.36
H -2.06 -1.35 0.38
F -2.38 1.91 1.35
H -0.41 1.69 1.55
H -0.40 -1.73 -1.41
C 0.14 0.33 -0.96
O 1.65 -1.35 1.22
H 1.74 -0.39 1.07
C -1.16 1.78 0.76
H 2.00 -1.89 -0.75
H -2.01 0.78 -0.88
H 0.94 -2.93 0.20
H -0.77 -0.77 1.45
C 1.19 -1.89 -0.00
H 1.23 1.97 -0.42
C -1.14 -0.78 0.42
C -1.17 0.63 -0.20
H 2.14 0.71 -0.89
F -0.91 2.95 0.10
H 0.07 0.52 -2.04

Vibrational wavenumbers, cm⁻¹: 19, 81, 143, 187, 240, 255, 273, 349, 351, 394, 440, 546, 567, 644, 674, 700, 796, 856, 907, 918, 975, 989, 1023, 1061, 1101, 1114, 1122, 1138, 1151, 1177, 1225, 1234, 1259, 1271, 1307, 1319, 1342, 1350, 1387, 1398, 1405, 1453, 1473, 1497, 1514, 1661, 2977, 3034, 3070, 3079, 3085, 3095, 3115, 3144, 3487, 3566, 3691
Zero-point energy: 4.812 eV
Entropy at 298.15 K (vibrations below 60 cm^-1 counted as 60): 406.1 J/(mol K)
Rotational constants (GHz): 2.331, 0.837, 0.760